## Calculated conformers (gas phase, atoms numbered as in the SMILES, hydrogens last, machine-learned potential, ±0.004 eV)

### CC(=O)[C@@H]1CCC[C@H]2CC[C@@H](OC(F)(F)F)C[C@H]2CC1

| conformer | shape | ΔE (eV) |
| --- | --- | --- |
| 1 | C1-C2-C4-C5 -82°; C10-C11-O12-C13 -133°; C11-O12-C13-F14 63°; C7 on C8 axial; O12 on C11 equatorial; C19 on C18 equatorial | 0.000 |
| 2 | C1-C2-C4-C5 -81°; C10-C11-O12-C13 -115°; C11-O12-C13-F14 59°; C7 on C8 equatorial; O12 on C11 axial; C19 on C18 axial | 0.012 |
| 3 | C1-C2-C4-C5 -148°; C10-C11-O12-C13 -171°; C11-O12-C13-F14 163°; C7 on C8 axial; O12 on C11 equatorial; C19 on C18 equatorial | 0.019 |
| 4 | C1-C2-C4-C5 -59°; C10-C11-O12-C13 -67°; C11-O12-C13-F14 -163°; C7 on C8 axial; O12 on C11 equatorial; C19 on C18 equatorial | 0.035 |
| 5 | C1-C2-C4-C5 47°; C10-C11-O12-C13 -138°; C11-O12-C13-F14 -57°; C7 on C8 equatorial; O12 on C11 axial; C19 on C18 axial | 0.056 |

### C=CC/C=C/c1cccc([C@@H]2CO2)c1

| conformer | shape | ΔE (eV) |
| --- | --- | --- |
| 1 | C1-C2-C3-C4 117°; C2-C3-C4-C5 119°; C4-C5-C6-C7 -163°; C9-C10-C11-C12 -129° | 0.000 |
| 2 | C1-C2-C3-C4 -117°; C2-C3-C4-C5 -117°; C4-C5-C6-C7 -10°; C9-C10-C11-C12 -129° | 0.003 |
| 3 | C1-C2-C3-C4 -117°; C2-C3-C4-C5 -116°; C4-C5-C6-C7 -11°; C9-C10-C11-C12 50° | 0.005 |
| 4 | C1-C2-C3-C4 11°; C2-C3-C4-C5 -113°; C4-C5-C6-C7 -162°; C9-C10-C11-C12 51° | 0.010 |
| 5 | C1-C2-C3-C4 118°; C2-C3-C4-C5 -12°; C4-C5-C6-C7 166°; C9-C10-C11-C12 -129° | 0.012 |

### N#C[C@@H]1CCC[C@@H](c2ccccc2)C1

| conformer | shape | ΔE (eV) |
| --- | --- | --- |
| 1 | C6-C7-C8-C9 60°; C2 on C3 axial; C8 on C7 equatorial | 0.000 |
| 2 | C6-C7-C8-C9 -10°; C2 on C3 equatorial; C8 on C7 axial | 0.108 |
| 3 | C6-C7-C8-C9 134°; C2 on C3 equatorial; C8 on C7 axial | 0.109 |
| 4 | C6-C7-C8-C9 65° | 0.272 |
| 5 | C6-C7-C8-C9 56° | 0.280 |

### N#C[C@@H]1CCC[C@H](c2ccccc2)C1

| conformer | shape | ΔE (eV) |
| --- | --- | --- |
| 1 | C6-C7-C8-C9 118°; C2 on C3 equatorial; C8 on C7 equatorial | 0.000 |
| 2 | C6-C7-C8-C9 125° | 0.302 |

### FC(F)[C@@H]1C[C@@H]1S

| conformer | shape | ΔE (eV) |
| --- | --- | --- |
| 1 | F1-C2-C4-C5 155°; C5-C6-S7-H13 -143° | 0.000 |
| 2 | F1-C2-C4-C5 -88°; C5-C6-S7-H13 68° | 0.039 |
| 3 | F1-C2-C4-C5 -114°; C5-C6-S7-H13 -152° | 0.109 |
| 4 | F1-C2-C4-C5 18°; C5-C6-S7-H13 -136° | 0.127 |
| 5 | F1-C2-C4-C5 -111°; C5-C6-S7-H13 63° | 0.133 |

### C#CCC(O)(O)CS(C)(=O)=O

| conformer | shape | ΔE (eV) |
| --- | --- | --- |
| 1 | C2-C3-C4-O5 180°; C3-C4-O5-H15 168°; C3-C4-O6-H16 69°; C3-C4-C7-S8 -178°; C4-C7-S8-C9 -80°; hydrogen bond O5-H···O10 1.89 Å | 0.000 |
| 2 | C2-C3-C4-O5 -68°; C3-C4-O5-H15 -169°; C3-C4-O6-H16 -58°; C3-C4-C7-S8 178°; C4-C7-S8-C9 78°; hydrogen bond O5-H···O11 1.91 Å | 0.003 |
| 3 | C2-C3-C4-O5 -173°; C3-C4-O5-H15 -75°; C3-C4-O6-H16 -167°; C3-C4-C7-S8 179°; C4-C7-S8-C9 79°; hydrogen bond O6-H···O11 1.88 Å | 0.025 |
| 4 | C2-C3-C4-O5 63°; C3-C4-O5-H15 -46°; C3-C4-O6-H16 48°; C3-C4-C7-S8 68°; C4-C7-S8-C9 75° | 0.128 |